Computed positions (Å), relaxed molecules. Atoms in no particular order

atom x y z
O1 0.698 1.977 2.333
H2 0.628 -2.038 -3.237
C3 0.534 -0.107 0.798
H4 -1.922 0.947 2.268
H5 -0.454 -2.955 -2.170
H6 2.445 0.114 1.437
H7 0.304 -0.673 1.699
O8 -1.472 -0.686 -0.371
H9 -2.246 1.324 0.550
C10 -0.251 -0.717 -0.357
H11 -1.931 2.650 1.731
O12 0.281 2.338 -0.086
S13 0.016 1.608 1.122
N14 1.961 -0.088 0.572
C15 -0.103 -1.959 -2.438
H16 2.189 0.659 -0.077
C17 -1.714 1.623 1.444
H18 -0.954 -1.378 -2.782
N19 0.502 -1.288 -1.309
H20 1.490 -1.351 -1.128

SMILES: CNC(=O)[C@@H](N)S(C)(=O)=O

atom x y z
C1 2.371 -0.558 -1.634
H2 -2.123 4.030 2.272
C3 1.268 -1.277 0.351
H4 -0.521 1.070 0.567
C5 -1.434 0.864 1.108
C6 -1.610 3.232 1.757
O7 4.658 -0.287 -1.717
H8 1.160 -0.189 -3.356
C9 0.039 -1.223 -0.307
H10 -1.035 -2.330 1.175
C11 -1.227 -1.565 0.419
H12 1.303 -1.579 1.389
N13 3.611 -0.215 -2.343
C14 2.445 -0.946 -0.306
C15 0.004 -0.827 -1.645
O16 -3.014 -0.829 1.735
C17 -1.882 -0.403 1.106
H18 -0.945 -0.782 -2.161
O19 3.519 0.121 -3.514
C20 1.169 -0.492 -2.320
H21 -3.437 -0.087 2.173
H22 -2.993 1.796 2.333
H23 -1.956 -1.994 -0.273
H24 3.404 -0.984 0.187
C25 -2.078 1.977 1.777
H26 -0.701 3.481 1.224

SMILES: C=C/C=C(\O)Cc1ccc([N+](=O)[O-])cc1

atom x y z
C1 1.221 0.447 0.399
C2 4.877 -0.951 -0.528
S3 3.942 0.288 0.385
H4 1.312 1.289 1.077
O5 -4.997 -0.682 -0.765
C6 -3.673 0.761 0.453
H7 -1.171 1.472 1.127
H8 2.241 -1.018 -0.729
H9 5.927 -0.756 -0.329
C10 2.327 -0.175 -0.053
C11 -2.538 0.189 0.034
C12 -0.101 0.037 0.012
H13 4.631 -1.951 -0.183
O14 -5.940 0.865 0.434
H15 -3.763 1.597 1.127
H16 -2.616 -0.649 -0.647
N17 -4.957 0.271 0.002
H18 -0.181 -0.804 -0.670
C19 -1.234 0.632 0.446
H20 4.695 -0.862 -1.596

SMILES: CS/C=C/C=C/C=C/[N+](=O)[O-]

atom x y z
H1 -2.197 -1.154 2.794
H2 0.258 1.249 -3.426
O3 -0.127 1.951 -0.015
H4 0.325 -0.955 -1.906
B5 0.410 -1.275 0.265
H6 0.210 2.864 -2.671
H7 1.594 0.253 1.449
C8 -0.061 -0.456 -1.014
S9 0.501 1.213 -1.077
C10 1.037 -0.670 1.552
C11 -1.180 -1.373 2.503
H12 1.559 -1.390 2.174
H13 -1.224 1.806 -2.576
C14 -0.139 1.836 -2.603
O15 1.933 1.201 -1.177
H16 -0.835 -2.393 2.619
C17 -0.365 -0.408 2.055
H18 0.196 -2.446 0.223
H19 -0.743 0.596 1.912
H20 -1.151 -0.449 -1.082

SMILES: C=CCBCS(C)(=O)=O

atom x y z
O1 1.904 0.288 -0.805
S2 -0.903 0.789 1.527
O3 -2.074 0.190 2.217
H4 -0.372 0.984 -0.781
C5 2.817 -0.811 -0.736
C6 -1.225 2.548 1.374
C7 -0.993 -1.085 -0.464
H8 0.410 -2.711 -0.385
H9 -1.700 -1.598 0.189
C10 -1.118 0.415 -0.228
H11 -0.444 3.001 0.766
H12 3.111 -1.091 0.267
H13 0.727 -1.453 0.801
H14 1.241 -1.139 -2.213
C15 0.414 -1.630 -0.230
H16 -2.121 0.765 -0.481
H17 3.605 -0.794 -1.478
H18 -1.298 -1.297 -1.491
C19 1.433 -1.024 -1.150
H20 -1.208 2.964 2.377
H21 -2.207 2.686 0.925

SMILES: C[S@@](=O)CCC[C@@H]1CO1

atom x y z
H1 0.975 2.434 -1.949
C2 -1.307 -0.694 0.858
H3 1.850 -0.204 -1.642
H4 1.810 1.780 -0.538
O5 1.647 0.555 -2.199
H6 -1.008 -2.661 1.809
H7 -1.876 0.034 1.430
C8 -0.149 -0.077 0.122
O9 0.723 -1.854 1.072
C10 1.111 1.540 -1.344
C11 -0.549 -1.681 1.730
H12 -0.368 -1.274 2.726
H13 -0.638 1.960 -0.164
H14 -0.942 0.931 -1.553
C15 -0.228 1.132 -0.749
N16 0.934 -0.743 0.245
H17 -1.981 -1.174 0.146

SMILES: OCCC1=NOCC1

atom x y z
C1 1.965 -1.294 0.697
C2 0.502 0.042 -0.696
H3 -1.317 -1.671 -1.892
H4 -2.065 -0.435 0.107
F5 3.900 -0.094 2.868
F6 2.088 0.116 4.007
H7 -3.591 3.329 -1.027
H8 -0.526 1.268 -2.105
C9 -2.954 1.155 -0.913
C10 1.868 -0.344 1.710
C11 -2.533 -0.244 -0.860
C12 -1.564 -0.611 -1.987
H13 -0.189 1.868 0.187
C14 -0.276 0.216 -1.972
C15 0.420 0.984 0.328
H16 -3.416 -0.882 -0.916
H17 -2.062 -0.476 -2.947
C18 -3.284 2.313 -0.979
H19 1.360 -1.837 -1.281
C20 1.098 0.797 1.526
H21 1.022 1.531 2.315
C22 2.638 -0.538 2.979
H23 0.342 -0.082 -2.820
F24 2.717 -1.829 3.324
C25 1.284 -1.097 -0.495
H26 2.566 -2.180 0.844

SMILES: C#CCCCc1ccc(C(F)(F)F)cc1

atom x y z
O1 1.746 0.832 -3.787
H2 -2.282 -0.931 1.785
H3 0.707 2.880 -1.784
H4 -0.469 -0.255 -3.383
H5 -1.057 -2.689 2.902
H6 0.131 0.090 3.423
C7 -0.546 -0.648 3.013
C8 -0.395 -1.938 3.312
S9 -0.901 0.654 0.607
H10 -2.181 0.657 2.556
H11 2.433 2.543 -2.055
C12 0.188 -0.813 -1.427
H13 1.514 1.688 -0.784
H14 -0.929 0.878 -2.087
C15 1.098 1.043 -2.787
C16 -0.104 -0.722 -0.124
H17 0.191 -1.504 0.564
H18 0.737 -1.683 -1.762
H19 0.385 -2.271 3.981
C20 -0.141 0.221 -2.462
C21 1.475 2.107 -1.790
C22 -1.600 -0.138 2.089

SMILES: C=CCS/C=C\CC(C)=O